Conformers (computed, gas phase, atoms numbered as in the SMILES, hydrogens last, machine-learned potential, ±0.4 kJ/mol):

C[C@@H](C=O)/C=C/B(O)O

| conformer | shape | ΔE (kJ/mol) |
| --- | --- | --- |
| 1 | C1-C2-C3-O4 3°; C1-C2-C5-C6 136°; C5-C6-B7-O8 -178°; C6-B7-O8-H17 0°; C6-B7-O9-H18 -180° | 0.0 |
| 2 | C1-C2-C3-O4 6°; C1-C2-C5-C6 134°; C5-C6-B7-O8 -176°; C6-B7-O8-H17 -180°; C6-B7-O9-H18 1° | 1.1 |
| 3 | C1-C2-C3-O4 -128°; C1-C2-C5-C6 -9°; C5-C6-B7-O8 178°; C6-B7-O8-H17 0°; C6-B7-O9-H18 180° | 2.8 |

18
C[C@@H](C=O)/C=C/B(O)O conformer 1, 0.0 kJ/mol
C -1.651 -1.281 -1.409
C -0.498 -0.299 -1.282
C -0.809 1.022 -1.961
O -1.863 1.291 -2.481
C -0.141 -0.007 0.147
C 1.103 0.055 0.640
B 1.385 0.399 2.132
O 2.647 0.503 2.650
O 0.334 0.607 2.971
H -2.537 -0.890 -0.911
H -1.907 -1.443 -2.454
H -1.388 -2.234 -0.955
H 0.399 -0.682 -1.781
H 0.017 1.756 -1.941
H -0.978 0.194 0.811
H 1.925 -0.152 -0.043
H 3.337 0.349 2.006
H 0.625 0.813 3.861

18
C[C@@H](C=O)/C=C/B(O)O conformer 2, 1.1 kJ/mol
C 0.383 -2.455 0.015
C 0.622 -1.095 -0.620
C 0.208 -1.076 -2.081
O -0.346 -1.987 -2.642
C -0.128 0.007 0.076
C 0.378 1.197 0.421
B -0.431 2.337 1.113
O 0.206 3.518 1.334
O -1.734 2.229 1.513
H -0.675 -2.708 -0.017
H 0.921 -3.232 -0.524
H 0.711 -2.450 1.052
H 1.685 -0.834 -0.605
H 0.437 -0.136 -2.614
H -1.175 -0.222 0.269
H 1.427 1.380 0.204
H -0.367 4.157 1.764
H -2.121 1.371 1.343

18
C[C@@H](C=O)/C=C/B(O)O conformer 3, 2.8 kJ/mol
C -1.904 -0.769 0.795
C -1.363 -0.428 -0.586
C -2.043 0.826 -1.098
O -2.583 0.927 -2.170
C 0.119 -0.169 -0.627
C 0.935 -0.040 0.428
B 2.453 0.261 0.252
O 3.308 0.435 1.306
O 2.966 0.359 -1.005
H -1.769 0.062 1.488
H -1.390 -1.637 1.205
H -2.968 -0.993 0.742
H -1.599 -1.219 -1.300
H -2.004 1.684 -0.398
H 0.540 -0.051 -1.621
H 0.515 -0.155 1.423
H 2.880 0.355 2.158
H 3.906 0.553 -0.992

C[C@@H](C=O)/C=C\C#N

| conformer | shape | ΔE (kJ/mol) |
| --- | --- | --- |
| 1 | C1-C2-C3-O4 117°; C1-C2-C5-C6 93° | 0.0 |
| 2 | C1-C2-C3-O4 5°; C1-C2-C5-C6 138° | 0.3 |
| 3 | C1-C2-C3-O4 -114°; C1-C2-C5-C6 -54° | 11.5 |

15
C[C@@H](C=O)/C=C\C#N conformer 1, 0.0 kJ/mol
C 0.637 -1.388 0.478
C 0.179 0.079 0.509
C 1.130 0.856 1.388
O 1.830 1.763 1.013
C 0.102 0.656 -0.866
C -1.008 0.674 -1.613
C -2.246 0.143 -1.128
N -3.237 -0.301 -0.725
H 0.743 -1.779 1.489
H 1.597 -1.480 -0.030
H -0.096 -1.994 -0.050
H -0.804 0.111 0.988
H 1.169 0.511 2.437
H 1.014 1.068 -1.277
H -1.011 1.081 -2.612

15
C[C@@H](C=O)/C=C\C#N conformer 2, 0.3 kJ/mol
C -0.650 -1.399 1.071
C -0.415 -0.125 0.277
C -0.698 1.118 1.109
O -0.975 1.094 2.280
C 0.996 -0.020 -0.218
C 1.364 0.404 -1.434
C 0.408 0.784 -2.427
N -0.369 1.096 -3.229
H 0.025 -1.448 1.924
H -1.667 -1.426 1.455
H -0.486 -2.273 0.443
H -1.088 -0.067 -0.584
H -0.624 2.072 0.558
H 1.775 -0.285 0.487
H 2.405 0.472 -1.713

15
C[C@@H](C=O)/C=C\C#N conformer 3, 11.5 kJ/mol
C 1.450 0.169 -0.581
C 0.622 -0.048 0.691
C 0.028 1.278 1.132
O 0.333 1.838 2.154
C -0.481 -1.060 0.535
C -1.453 -1.072 -0.389
C -1.597 -0.100 -1.428
N -1.741 0.681 -2.271
H 2.285 0.833 -0.365
H 0.857 0.613 -1.377
H 1.845 -0.780 -0.937
H 1.277 -0.372 1.498
H -0.708 1.720 0.437
H -0.515 -1.850 1.275
H -2.203 -1.849 -0.375